One bond to hydrogen stretched or pressed, calculated positions (nm) and forces (kJ/mol/nm, ±9). Atoms in the order of the SMILES, hydrogens last

molecule	bond	relaxed length (nm)	length (nm)	force on H, away from its neighbour (kJ/mol/nm)	energy above the relaxed shape (kJ/mol)
COC(=O)/C=C/[C@@H](O)OC	C6–H15	0.1083	0.1300	-4048	53.5
C[Si](C)(C)C/N=C\[SiH3]	C5–H19	0.1093	0.1421	-4153	92.7
C=C[C@@H](CP(C)C)OC(C)=O	C6–H19	0.1090	0.1002	3577	14.3
FC(F)[C@H]1CC[C@H]([C@@H]2CO2)CC1	C9–H21	0.1083	0.0996	3670	14.6
NC[C@@H]1C(=O)NC(=O)[C@@H]1CF	C3–H16	0.1088	0.0957	6240	36.1
C1=C([C@@H]2CO2)C1	C6–H12	0.1085	0.1301	-3783	50.6
CC/C=N/OC(=O)CC(=O)O	O11–H20	0.0977	0.1173	-3738	48.0

## COC(=O)/C=C/[C@@H](O)OC

20
positions, forces
C -0.2315 -0.3512 -0.0014 20 -9 -10
O -0.1204 -0.2610 0.0033 -3 -12 -6
C -0.1537 -0.1317 -0.0119 -66 -1 2
O -0.2670 -0.0936 -0.0275 13 -31 6
C -0.0334 -0.0457 -0.0068 -230 97 -36
C -0.0456 0.0863 -0.0187 -3267 1426 -455
C 0.0686 0.1828 -0.0130 -143 177 17
O 0.0465 0.2799 0.0868 50 5 -9
O 0.1870 0.1124 0.0072 -31 -61 11
C 0.3021 0.1936 -0.0089 6 51 12
H -0.3023 -0.3281 0.0776 -4 4 10
H -0.2819 -0.3438 -0.0974 6 -3 9
H -0.1892 -0.4501 0.0124 -7 16 -5
H 0.0628 -0.0932 0.0058 7 37 -3
H -0.1636 0.1386 -0.0341 3661 -1659 485
H 0.0743 0.2405 -0.1058 5 -3 -7
H 0.0308 0.2329 0.1693 -18 -2 -5
H 0.3881 0.1298 0.0085 7 -14 0
H 0.3024 0.2760 0.0624 -3 -17 -6
H 0.3067 0.2339 -0.1103 -3 0 -11

## C[Si](C)(C)C/N=C\[SiH3]

23
positions, forces
C -0.1585 -0.0579 -0.0775 32 -27 -33
Si -0.0844 0.0328 0.0677 88 209 235
C -0.1182 -0.0597 0.2263 1 -18 4
C -0.1514 0.2064 0.0768 -26 -28 -8
C 0.1039 0.0420 0.0460 1115 2038 2336
N 0.1352 0.1081 -0.0785 28 94 376
C 0.1862 0.0400 -0.1742 40 -48 23
Si 0.2368 -0.1423 -0.1729 14 -34 -4
H -0.1351 -0.0073 -0.1712 0 -2 -2
H -0.1215 -0.1603 -0.0841 -1 3 -2
H -0.2672 -0.0623 -0.0682 13 9 14
H -0.2254 -0.0650 0.2458 -15 -6 -7
H -0.0716 -0.0104 0.3117 8 4 -21
H -0.0803 -0.1619 0.2216 3 1 3
H -0.1236 0.2626 -0.0124 1 10 -11
H -0.2602 0.2062 0.0846 -2 4 -8
H -0.1117 0.2594 0.1634 13 -11 2
H 0.1485 -0.0581 0.0562 162 161 191
H 0.1536 0.1219 0.1525 -1436 -2370 -3093
H 0.2034 0.0959 -0.2662 -33 -6 5
H 0.3393 -0.1680 -0.0697 -2 6 6
H 0.1213 -0.2307 -0.1473 2 8 2
H 0.2925 -0.1732 -0.3058 1 2 -7

## C=C[C@@H](CP(C)C)OC(C)=O

26
positions, forces
C -0.0054 -0.3497 0.0409 42 19 -12
C 0.0671 -0.2454 0.0010 -42 -19 12
C 0.0108 -0.1079 -0.0143 1 -7 -4
C 0.0749 -0.0093 0.0825 3 -4 25
P 0.0181 0.1658 0.0636 -68 7 33
C 0.1081 0.2350 0.2080 -3307 -26 677
C -0.1494 0.1513 0.1370 -3 1 -35
O 0.0398 -0.0652 -0.1493 8 -7 4
C -0.0590 -0.0019 -0.2155 -44 13 3
C -0.0110 0.0456 -0.3492 -10 -17 3
O -0.1700 0.0148 -0.1715 35 -8 -12
H -0.1111 -0.3395 0.0617 -8 1 3
H 0.0388 -0.4473 0.0540 -7 1 -2
H 0.1729 -0.2564 -0.0202 9 0 -1
H -0.0973 -0.1101 -0.0014 7 2 1
H 0.1831 -0.0103 0.0671 8 -10 -6
H 0.0557 -0.0437 0.1846 -1 8 -12
H 0.0903 0.1771 0.2988 -71 11 3
H 0.2065 0.2365 0.1890 3509 42 -693
H 0.0758 0.3378 0.2248 -72 -22 7
H -0.1900 0.2512 0.1531 7 -4 4
H -0.1476 0.0980 0.2322 1 3 1
H -0.2148 0.0996 0.0669 -6 -3 4
H -0.0958 0.0780 -0.4084 2 2 -4
H 0.0439 -0.0333 -0.4000 0 11 4
H 0.0568 0.1293 -0.3334 8 5 0

## FC(F)[C@H]1CC[C@H]([C@@H]2CO2)CC1

26
positions, forces
F 0.1259 0.2807 -0.2686 -1 -4 3
C 0.0453 0.1710 -0.2715 -26 19 -6
F 0.0784 0.1014 -0.3838 11 -4 -7
C 0.0661 0.0867 -0.1486 7 3 6
C 0.0322 0.1663 -0.0228 23 12 2
C 0.0497 0.0811 0.1024 -8 -22 -10
C -0.0339 -0.0465 0.0955 10 20 3
C -0.0133 -0.1305 0.2180 47 -22 66
C -0.1226 -0.2062 0.2785 3188 -310 1433
O -0.0763 -0.0844 0.3378 58 79 6
C -0.0002 -0.1254 -0.0307 6 -3 -19
C -0.0179 -0.0406 -0.1562 -2 -1 21
H -0.0576 0.2058 -0.2833 12 -5 4
H 0.1722 0.0598 -0.1469 -10 2 2
H 0.0945 0.2556 -0.0170 -10 -15 -3
H -0.0719 0.2001 -0.0292 -3 2 5
H 0.1552 0.0536 0.1127 -1 3 3
H 0.0225 0.1379 0.1914 -1 1 0
H -0.1398 -0.0185 0.0925 -4 7 -9
H 0.0881 -0.1668 0.2335 -19 14 -2
H -0.2132 -0.2006 0.2374 -3340 229 -1503
H -0.1017 -0.2956 0.3357 72 5 13
H 0.1037 -0.1595 -0.0248 -8 0 4
H -0.0626 -0.2148 -0.0368 -2 -4 -3
H -0.1234 -0.0130 -0.1663 0 -1 -4
H 0.0089 -0.0979 -0.2449 3 -2 -6

## NC[C@@H]1C(=O)NC(=O)[C@@H]1CF

20
positions, forces
N -0.0088 0.0638 0.1827 -14 33 41
C -0.1126 -0.0149 0.1160 93 75 28
C -0.0554 -0.0841 -0.0078 4087 3832 2060
C 0.0679 -0.1626 0.0345 59 109 15
O 0.0728 -0.2524 0.1149 -15 -33 11
N 0.1770 -0.1083 -0.0303 79 -20 14
C 0.1471 -0.0006 -0.1120 -11 -12 -2
O 0.2279 0.0688 -0.1679 22 15 -8
C -0.0043 0.0084 -0.1197 24 60 47
C -0.0508 0.1522 -0.1199 -7 -19 -22
F -0.1876 0.1546 -0.1464 8 -3 4
H -0.0507 0.1302 0.2465 7 -17 -8
H 0.0498 0.0034 0.2391 -4 -3 -4
H -0.1561 -0.0919 0.1802 -9 -14 -1
H -0.1927 0.0518 0.0848 -3 0 -7
H -0.1207 -0.1459 -0.0405 -4270 -4005 -2159
H 0.2717 -0.1371 -0.0111 -38 9 -15
H -0.0313 -0.0343 -0.2166 -12 -18 -7
H -0.0340 0.2000 -0.0239 5 1 8
H -0.0001 0.2075 -0.1986 -1 6 0

## C1=C([C@@H]2CO2)C1

12
positions, forces
C 0.1687 0.0183 -0.0915 77 -180 113
C 0.0481 0.0071 -0.0456 0 -193 122
C -0.0915 0.0478 -0.0424 -10 -5 -7
C -0.1682 0.0360 0.0820 -9 -20 -14
O -0.1870 -0.0574 -0.0237 21 23 7
C 0.1490 -0.0852 0.0166 -175 -3067 -1153
H 0.2396 0.0661 -0.1562 15 6 -26
H -0.1215 0.1226 -0.1148 1 -1 -3
H -0.2510 0.1035 0.0991 -3 7 2
H -0.1189 -0.0039 0.1697 7 -3 3
H 0.1856 -0.0648 0.1168 3 -215 -42
H 0.1470 -0.2112 -0.0156 74 3649 999

## CC/C=N/OC(=O)CC(=O)O

20
positions, forces
C 0.1686 0.2345 -0.0558 24 19 -9
C 0.2154 0.1850 0.0800 -36 4 0
C 0.1422 0.0656 0.1313 -52 -50 -39
N 0.0489 0.0136 0.0620 60 69 -16
O -0.0035 -0.0984 0.1332 -188 -223 37
C -0.1024 -0.1628 0.0679 296 547 -328
O -0.1516 -0.2578 0.1241 -281 -427 179
C -0.1429 -0.1121 -0.0677 -42 -23 -9
C -0.2515 -0.1888 -0.1428 -217 -510 411
O -0.2825 -0.1532 -0.2532 38 143 -147
O -0.3090 -0.2926 -0.0829 1619 -374 3298
H 0.0637 0.2632 -0.0532 4 -2 1
H 0.2273 0.3211 -0.0860 -20 -19 8
H 0.1799 0.1572 -0.1316 -2 -1 -3
H 0.3216 0.1595 0.0776 9 -2 1
H 0.2059 0.2637 0.1552 6 -2 5
H 0.1691 0.0229 0.2275 3 -1 15
H -0.0554 -0.1072 -0.1321 32 2 21
H -0.1761 -0.0088 -0.0583 17 5 23
H -0.2594 -0.3071 0.0224 -1272 844 -3448